Conformers, computed (gas phase, atoms numbered as in the SMILES, hydrogens last, ±0.004 eV):

**CO[C@@]12S[C@@H]3NCC[C@H]3[C@]1(CO)CC[C@@H]2C(N)=O**

conformer	shape	energy above the lowest (eV)
1	C1-O2-C3-S4 67°; C9-C10-C11-O12 179°; C10-C11-O12-H31 -67°; C14-C15-C16-N17 -49°; C15-C16-N17-H37 -19°; hydrogen bond O12-H···O2 2.00 Å	0.000
2	C1-O2-C3-S4 69°; C9-C10-C11-O12 53°; C10-C11-O12-H31 68°; C14-C15-C16-N17 -52°; C15-C16-N17-H37 -20°; hydrogen bond O12-H···O2 2.03 Å	0.010
3	C1-O2-C3-S4 62°; C9-C10-C11-O12 56°; C10-C11-O12-H31 66°; C14-C15-C16-N17 15°; C15-C16-N17-H37 -16°; hydrogen bond O12-H···O2 2.04 Å	0.057
4	C1-O2-C3-S4 -41°; C9-C10-C11-O12 176°; C10-C11-O12-H31 -56°; C14-C15-C16-N17 -178°; C15-C16-N17-H37 175°; hydrogen bond O12-H···O2 1.97 Å; hydrogen bond N17-H···O2 2.27 Å	0.090
5	C1-O2-C3-S4 62°; C9-C10-C11-O12 -180°; C10-C11-O12-H31 -65°; C14-C15-C16-N17 33°; C15-C16-N17-H37 -14°; hydrogen bond O12-H···O2 1.95 Å	0.101

**CO[C@@]12SCC[C@@H](C)CC[C@@H]1[C@@H](C)[C@@H](C)C[C@H]2C#N**

conformer	shape	energy above the lowest (eV)
1	C1-O2-C3-S4 67°; O2 on C3 equatorial; S4 on C3 axial; C10 on C11 equatorial; C13 on C12 equatorial; C15 on C14 axial; C18 on C17 axial	0.000
2	C1-O2-C3-S4 64°; O2 on C3 equatorial; S4 on C3 axial; C10 on C11 equatorial; C13 on C12 equatorial; C15 on C14 axial; C18 on C17 axial	0.001
3	C1-O2-C3-S4 61°; O2 on C3 axial; S4 on C3 equatorial; C10 on C11 axial; C13 on C12 axial; C15 on C14 equatorial; C18 on C17 equatorial	0.020
4	C1-O2-C3-S4 -54°; O2 on C3 axial; S4 on C3 equatorial; C10 on C11 axial; C13 on C12 axial; C15 on C14 equatorial; C18 on C17 equatorial	0.056
5	C1-O2-C3-S4 64°; O2 on C3 equatorial; S4 on C3 axial; C10 on C11 equatorial; C13 on C12 equatorial; C15 on C14 axial; C18 on C17 axial	0.114

**CO[C@@]12SCC[C@@H](C)CC[C@@H]1[C@@H](C)[C@H](C)C[C@H]2C#N**

conformer	shape	energy above the lowest (eV)
1	C1-O2-C3-S4 63°; O2 on C3 equatorial; S4 on C3 axial; C10 on C11 equatorial; C13 on C12 equatorial; C15 on C14 equatorial; C18 on C17 axial	0.000
2	C1-O2-C3-S4 68°; O2 on C3 equatorial; S4 on C3 axial; C10 on C11 equatorial; C13 on C12 equatorial; C15 on C14 equatorial; C18 on C17 axial	0.049
3	C1-O2-C3-S4 65°; O2 on C3 equatorial; S4 on C3 axial; C10 on C11 equatorial; C13 on C12 equatorial; C15 on C14 equatorial; C18 on C17 axial	0.163
4	C1-O2-C3-S4 61°	0.228